## Geometry and vibrations of C[Si](C)(C)n1nnnc1B(O)O, C4H11BN4O2Si, calculated (isolated molecules, Å, at the energy minimum)

Harmonic vibrations (cm^-1): 44, 62, 113, 115, 150, 151, 166, 169, 173, 196, 202, 208, 261, 282, 350, 397, 499, 547, 598, 645, 648, 668, 691, 709, 713, 729, 765, 786, 788, 870, 882, 884, 1020, 1026, 1052, 1078, 1121, 1159, 1281, 1294, 1296, 1304, 1318, 1398, 1452, 1456, 1459, 1462, 1470, 1475, 1480, 1532, 3035, 3035, 3038, 3115, 3115, 3121, 3138, 3138, 3139, 3796, 3847
Zero-point energy: 455 kJ/mol
Entropy at 298.15 K (vibrations below 60 cm^-1 counted as 60): 493.8 J/(mol K)
Rotational constants (GHz): 1.117, 0.699, 0.498

23
C[Si](C)(C)n1nnnc1B(O)O C4H11BN4O2Si
H -0.5180 1.3064 2.2922
H 0.8692 -2.6531 1.6401
H 0.0583 2.7087 -2.2428
N -2.5225 -1.8821 -0.6558
H 1.6291 -1.5132 2.7593
N -2.4784 -0.8402 -1.5136
C 0.3612 1.3299 1.6480
C 2.0889 -0.3239 -0.3007
N -1.5434 -1.8174 0.1797
H 1.9775 0.4498 -1.0585
H -0.1284 -1.7143 2.7445
H 1.2198 1.6062 2.2625
Si 0.6513 -0.3242 0.8671
O -1.8948 1.5070 -3.0215
B -1.0897 1.1783 -1.9872
H 3.0138 -0.1336 0.2466
N -0.8190 -0.7073 -0.1167
H -2.6018 0.8602 -3.1231
O -0.0213 1.9496 -1.6596
H 2.1863 -1.2896 -0.7971
C -1.4218 -0.1175 -1.1739
H 0.2221 2.1012 0.8924
C 0.7617 -1.6807 2.1182